**Bond dissociation enthalpies (calculated, gas phase, 298.15 K, ±1.9 kJ/mol)**

NC(CF)CC=O:

{"bond": "C-N", "radicals_formed": "[NH2] (amino radical) + O=CC[CH]CF", "bond_dissociation_enthalpy_kj_per_mol": 366.4}
{"bond": "C-C", "radicals_formed": "N[CH]CC=O + [CH2]F", "bond_dissociation_enthalpy_kj_per_mol": 354.5}
{"bond": "C-F", "radicals_formed": "[CH2]C(N)CC=O + [F] (fluorine atom)", "bond_dissociation_enthalpy_kj_per_mol": 473.2}
{"bond": "C-C", "radicals_formed": "N[CH]CF + [CH2]C=O", "bond_dissociation_enthalpy_kj_per_mol": 315.2}
{"bond": "C-C", "radicals_formed": "[CH2]C(N)CF + [CH]=O (formyl radical)", "bond_dissociation_enthalpy_kj_per_mol": 351.7}
{"bond": "N-H", "radicals_formed": "[NH]C(CF)CC=O + [H] (hydrogen atom)", "bond_dissociation_enthalpy_kj_per_mol": 423.1}
{"bond": "C-H", "radicals_formed": "N[C](CF)CC=O + [H] (hydrogen atom)", "bond_dissociation_enthalpy_kj_per_mol": 383.7}
{"bond": "C-H", "radicals_formed": "NC([CH]F)CC=O + [H] (hydrogen atom)", "bond_dissociation_enthalpy_kj_per_mol": 419.7}
{"bond": "C-H", "radicals_formed": "NC([CH]C=O)CF + [H] (hydrogen atom)", "bond_dissociation_enthalpy_kj_per_mol": 388.9}
{"bond": "C-H", "radicals_formed": "NC(CF)C[C]=O + [H] (hydrogen atom)", "bond_dissociation_enthalpy_kj_per_mol": 374.4}

NC(CF)CCc1ccccc1:

{"bond": "C-N", "radicals_formed": "[NH2] (amino radical) + FC[CH]CCc1ccccc1", "bond_dissociation_enthalpy_kj_per_mol": 365.2}
{"bond": "C-C", "radicals_formed": "N[CH]CCc1ccccc1 + [CH2]F", "bond_dissociation_enthalpy_kj_per_mol": 358.1}
{"bond": "C-F", "radicals_formed": "[CH2]C(N)CCc1ccccc1 + [F] (fluorine atom)", "bond_dissociation_enthalpy_kj_per_mol": 475.9}
{"bond": "C-C", "radicals_formed": "N[CH]CF + [CH2]Cc1ccccc1", "bond_dissociation_enthalpy_kj_per_mol": 344.6}
{"bond": "C-C", "radicals_formed": "[CH2]C(N)CF + [CH2]c1ccccc1 (benzyl radical)", "bond_dissociation_enthalpy_kj_per_mol": 325.2}
{"bond": "C-C", "radicals_formed": "[CH2]CC(N)CF + [c]1ccccc1 (phenyl radical)", "bond_dissociation_enthalpy_kj_per_mol": 429.4}
{"bond": "N-H", "radicals_formed": "[NH]C(CF)CCc1ccccc1 + [H] (hydrogen atom)", "bond_dissociation_enthalpy_kj_per_mol": 425.5}
{"bond": "C-H", "radicals_formed": "N[C](CF)CCc1ccccc1 + [H] (hydrogen atom)", "bond_dissociation_enthalpy_kj_per_mol": 374.1}
{"bond": "C-H", "radicals_formed": "NC([CH]F)CCc1ccccc1 + [H] (hydrogen atom)", "bond_dissociation_enthalpy_kj_per_mol": 417.8}
{"bond": "C-H", "radicals_formed": "NC([CH]Cc1ccccc1)CF + [H] (hydrogen atom)", "bond_dissociation_enthalpy_kj_per_mol": 416.3}
{"bond": "C-H", "radicals_formed": "NC(CF)C[CH]c1ccccc1 + [H] (hydrogen atom)", "bond_dissociation_enthalpy_kj_per_mol": 367.2}
{"bond": "C-H", "radicals_formed": "NC(CF)CCc1[c]cccc1 + [H] (hydrogen atom)", "bond_dissociation_enthalpy_kj_per_mol": 473.1}
{"bond": "C-H", "radicals_formed": "NC(CF)CCc1c[c]ccc1 + [H] (hydrogen atom)", "bond_dissociation_enthalpy_kj_per_mol": 470.0}
{"bond": "C-H", "radicals_formed": "NC(CF)CCc1cc[c]cc1 + [H] (hydrogen atom)", "bond_dissociation_enthalpy_kj_per_mol": 472.0}

NC(CF)CF:

{"bond": "C-N", "radicals_formed": "[NH2] (amino radical) + FC[CH]CF", "bond_dissociation_enthalpy_kj_per_mol": 370.3}
{"bond": "C-C", "radicals_formed": "N[CH]CF + [CH2]F", "bond_dissociation_enthalpy_kj_per_mol": 349.7}
{"bond": "C-F", "radicals_formed": "[CH2]C(N)CF + [F] (fluorine atom)", "bond_dissociation_enthalpy_kj_per_mol": 470.6}
{"bond": "N-H", "radicals_formed": "[NH]C(CF)CF + [H] (hydrogen atom)", "bond_dissociation_enthalpy_kj_per_mol": 425.0}
{"bond": "C-H", "radicals_formed": "N[C](CF)CF + [H] (hydrogen atom)", "bond_dissociation_enthalpy_kj_per_mol": 377.1}
{"bond": "C-H", "radicals_formed": "NC([CH]F)CF + [H] (hydrogen atom)", "bond_dissociation_enthalpy_kj_per_mol": 422.2}

NC(CO)CC(=O)O:

{"bond": "C-N", "radicals_formed": "[NH2] (amino radical) + O=C(O)C[CH]CO", "bond_dissociation_enthalpy_kj_per_mol": 369.4}
{"bond": "C-C", "radicals_formed": "N[CH]CC(=O)O + [CH2]O", "bond_dissociation_enthalpy_kj_per_mol": 342.8}
{"bond": "C-O", "radicals_formed": "[CH2]C(N)CC(=O)O + [OH] (hydroxyl radical)", "bond_dissociation_enthalpy_kj_per_mol": 404.8}
{"bond": "C-C", "radicals_formed": "N[CH]CO + [CH2]C(=O)O", "bond_dissociation_enthalpy_kj_per_mol": 342.4}
{"bond": "C-C", "radicals_formed": "[CH2]C(N)CO + O=[C]O", "bond_dissociation_enthalpy_kj_per_mol": 393.5}
{"bond": "C-O", "radicals_formed": "NC(CO)C[C]=O + [OH] (hydroxyl radical)", "bond_dissociation_enthalpy_kj_per_mol": 460.1}
{"bond": "N-H", "radicals_formed": "[NH]C(CO)CC(=O)O + [H] (hydrogen atom)", "bond_dissociation_enthalpy_kj_per_mol": 424.8}
{"bond": "C-H", "radicals_formed": "N[C](CO)CC(=O)O + [H] (hydrogen atom)", "bond_dissociation_enthalpy_kj_per_mol": 387.0}
{"bond": "C-H", "radicals_formed": "NC([CH]O)CC(=O)O + [H] (hydrogen atom)", "bond_dissociation_enthalpy_kj_per_mol": 395.3}
{"bond": "O-H", "radicals_formed": "NC(C[O])CC(=O)O + [H] (hydrogen atom)", "bond_dissociation_enthalpy_kj_per_mol": 447.0}
{"bond": "C-H", "radicals_formed": "NC([CH]C(=O)O)CO + [H] (hydrogen atom)", "bond_dissociation_enthalpy_kj_per_mol": 402.8}
{"bond": "O-H", "radicals_formed": "NC(CO)CC([O])=O + [H] (hydrogen atom)", "bond_dissociation_enthalpy_kj_per_mol": 462.5}